Computed reaction enthalpies from bond strengths (isolated molecules, 298.15 K, bond dissociation enthalpies in kcal/mol, from a machine-learned potential, ±0.6 kcal/mol)

C[N+](C)([O-])CC[Si](C)(C)C + chloromethane, CCl → C[Si](C)(C)C + C[N+](C)([O-])CCCl: ΔH -0.7 kcal/mol
  broken: Si-C in C[N+](C)([O-])CC[Si](C)(C)C 92.5, C-Cl in chloromethane, CCl 83.6
  formed: Si-C in C[Si](C)(C)C 93.0, C-Cl in C[N+](C)([O-])CCCl 83.8

C[N+](C)([O-])CCc1ccc(N)cc1 + chlorine, ClCl → C[N+](C)([O-])CCc1ccc(N)cc1Cl + hydrogen chloride, Cl: ΔH -30.7 kcal/mol
  broken: C-H in C[N+](C)([O-])CCc1ccc(N)cc1 112.3, Cl-Cl in chlorine, ClCl 57.8
  formed: C-Cl in C[N+](C)([O-])CCc1ccc(N)cc1Cl 97.8, H-Cl in hydrogen chloride, Cl 103.0